Dissociation curves, computed (gas phase, molecules kept rigid in the shapes that they have in contact, zero with the same shapes far apart, machine-learned potential, ±0.1 kcal/mol)

**NC(N)=O and FF, O···F**

| distance (Å) | interaction energy (kcal/mol) |
| --- | --- |
| 2.17 | -0.4 |
| 2.37 | -1.9 |
| 2.57 | -2.2 |
| 2.77 | -2.0 |
| 2.97 | -1.7 |
| 3.27 | -1.2 |
| 3.57 | -0.9 |
| 4.07 | -0.5 |
| 4.57 | -0.2 |
| 5.57 | 0.0 |
| 6.57 | 0.0 |
| 8.57 | 0.0 |

**c1ccoc1 and FF, C···F**

| distance (Å) | interaction energy (kcal/mol) |
| --- | --- |
| 2.51 | -0.4 |
| 2.71 | -1.2 |
| 2.91 | -1.4 |
| 3.11 | -1.3 |
| 3.31 | -1.1 |
| 3.61 | -0.8 |
| 3.91 | -0.5 |
| 4.41 | -0.3 |
| 4.91 | -0.1 |
| 5.91 | 0.0 |
| 6.91 | 0.0 |
| 8.91 | 0.0 |

**CN(C)C and [SiH4], N···Si**

| distance (Å) | interaction energy (kcal/mol) |
| --- | --- |
| 2.35 | -2.7 |
| 2.55 | -5.2 |
| 2.75 | -5.7 |
| 2.95 | -5.4 |
| 3.15 | -4.7 |
| 3.45 | -3.6 |
| 3.75 | -2.6 |
| 4.25 | -1.4 |
| 4.75 | -0.8 |
| 5.75 | -0.3 |
| 6.75 | -0.1 |
| 8.75 | 0.0 |

**C/N=C(/C)CN and CN(C)C, H···N**

| distance (Å) | interaction energy (kcal/mol) |
| --- | --- |
| 1.74 | -2.7 |
| 1.94 | -5.6 |
| 2.14 | -6.3 |
| 2.34 | -5.9 |
| 2.54 | -5.2 |
| 2.84 | -4.0 |
| 3.14 | -3.0 |
| 3.64 | -1.8 |
| 4.14 | -1.1 |
| 5.14 | -0.5 |
| 6.14 | -0.2 |
| 8.14 | -0.1 |

**CBr and C[N+](=O)[O-], Br···N**

| distance (Å) | interaction energy (kcal/mol) |
| --- | --- |
| 3.12 | -2.4 |
| 3.32 | -4.3 |
| 3.52 | -4.7 |
| 3.72 | -4.5 |
| 3.92 | -4.0 |
| 4.22 | -3.1 |
| 4.52 | -2.4 |
| 5.02 | -1.6 |
| 5.52 | -1.0 |
| 6.52 | -0.5 |
| 7.52 | -0.3 |
| 9.52 | -0.1 |

**CC(=O)/C=C/P and C=C, P···C**

| distance (Å) | interaction energy (kcal/mol) |
| --- | --- |
| 3.79 | -1.6 |
| 3.99 | -2.5 |
| 4.19 | -2.7 |
| 4.39 | -2.5 |
| 4.59 | -2.3 |
| 4.89 | -1.8 |
| 5.19 | -1.4 |
| 5.69 | -0.8 |
| 6.19 | -0.5 |
| 7.19 | -0.2 |
| 8.19 | -0.1 |
| 10.19 | 0.0 |